# Computed electron affinities of radicals (gas phase, 298.15 K, ±0.02 eV)

| radical | anion | electron affinity (eV) |
| --- | --- | --- |
| [NH]Cc1ccc2c(C(N)=O)c[nH]c2c1 | [NH-]Cc1ccc2c(C(N)=O)c[nH]c2c1 | 1.243 |
| [NH]C(=O)c1c[nH]c2cc(CN)ccc12 | [NH-]C(=O)c1c[nH]c2cc(CN)ccc12 | 2.906 |
| NCc1ccc2c(c1)[N]C=C2C(N)=O | NCc1ccc2c(C(N)=O)c[n-]c2c1 | 3.044 |
| CC(C)(C)[CH]C(=O)OCC#N | CC(C)(C)[CH-]C(=O)OCC#N | 2.245 |
| CC(C)(C)CC(=O)O[CH]C#N | CC(C)(C)CC(=O)O[CH-]C#N | 1.737 |
| COC(=O)c1cccc(C(=O)[CH]C(N)=O)c1 | COC(=O)c1cccc(C(=O)[CH-]C(N)=O)c1 | 3.125 |
| COC(=O)c1cccc(C(=O)CC([NH])=O)c1 | COC(=O)c1cccc(C(=O)CC([NH-])=O)c1 | 3.370 |
| [CH2]C(=O)C1CCC(OC)CC1OC(C)=O | [CH2-]C(=O)C1CCC(OC)CC1OC(C)=O | 2.166 |
| [CH2]C(=O)OC1CC(OC)CCC1C(C)=O | [CH2-]C(=O)OC1CC(OC)CCC1C(C)=O | 2.184 |
| C=CC[N]C=CO | C=CC[N-]C=CO | 0.982 |
| C=CCNC=C[O] | C=CCNC=C[O-] | 1.214 |
| NC(C[S])CCl | NC(C[S-])CCl | 2.431 |
| N#C[CH]OC(=S)CCC(=O)O | N#C[CH-]OC(=S)CCC(=O)O | 2.237 |
| N#CCOC(=S)C[CH]C(=O)O | N#CCOC(=S)C[CH-]C(=O)O | 2.544 |
| N#CCOC(=S)CCC([O])=O | N#CCOC(=S)CCC(=O)[O-] | 3.950 |